Bond lengths and angles (calculated, gas phase, atoms numbered as in the SMILES, hydrogens last):

NC[C@@H]1CCC[C@H]1NCCOCc1cccnc1:

bond	length (Å)
N1-C2	1.465
C2-C3	1.521
C3-C4	1.545
C4-C5	1.535
C5-C6	1.526
C6-C7	1.526
C7-N8	1.455
N8-C9	1.452
C9-C10	1.530
C10-O11	1.419
O11-C12	1.418
C12-C13	1.497
C13:C14	1.392
C14:C15	1.386
C15:C16	1.391
C16:N17	1.334
N17:C18	1.336
C7-C3	1.540
C18:C13	1.392
N1-H19	1.015
N1-H20	1.011
C2-H21	1.091
C2-H22	1.099
C3-H23	1.092
C4-H24	1.091
C4-H25	1.090
C5-H26	1.089
C5-H27	1.092
C6-H28	1.091
C6-H29	1.093
C7-H30	1.103
N8-H31	1.014
C9-H32	1.091
C9-H33	1.093
C10-H34	1.089
C10-H35	1.097
C12-H36	1.094
C12-H37	1.097
C14-H38	1.082
C15-H39	1.080
C16-H40	1.082
C18-H41	1.084

angle	value (degrees)
N1-C2-C3	111.0
C2-C3-C4	112.9
C2-C3-C7	112.3
C4-C3-C7	105.6
C3-C4-C5	105.6
C4-C5-C6	103.3
C5-C6-C7	102.4
C6-C7-N8	113.9
C6-C7-C3	104.8
N8-C7-C3	110.6
C7-N8-C9	115.3
N8-C9-C10	115.8
C9-C10-O11	113.5
C10-O11-C12	113.2

C=C[C@@H](B(O)O)[Si@](C)(CB(O)O)c1nsnc1C(=C)Br:

bond	length (Å)
C1=C2	1.335
C2-C3	1.503
C3-B4	1.578
B4-O5	1.372
B4-O6	1.361
C3-Si7	1.891
Si7-C8	1.861
Si7-C9	1.868
C9-B10	1.561
B10-O11	1.365
B10-O12	1.374
Si7-C13	1.902
C13:N14	1.334
N14:S15	1.633
S15:N16	1.618
N16:C17	1.325
C17-C18	1.473
C18=C19	1.327
C18-Br20	1.897
C17:C13	1.436
C1-H21	1.080
C1-H22	1.083
C2-H23	1.084
C3-H24	1.098
O5-H25	0.961
O6-H26	0.965
C8-H27	1.090
C8-H28	1.091
C8-H29	1.091
C9-H30	1.091
C9-H31	1.091
O11-H32	0.958
O12-H33	0.958
C19-H34	1.080
C19-H35	1.079

angle	value (degrees)
C1-C2-C3	124.9
C2-C3-B4	113.6
C2-C3-Si7	106.8
B4-C3-Si7	116.6
C3-B4-O5	119.9
C3-B4-O6	123.1
O5-B4-O6	117.0
C3-Si7-C8	108.7
C3-Si7-C9	110.9
C3-Si7-C13	108.0
C8-Si7-C9	111.8
C8-Si7-C13	106.9
C9-Si7-C13	110.3
Si7-C9-B10	110.6

COC(=O)C/N=C(/CC(N)=O)OC:

bond	length (Å)
C1-O2	1.433
O2-C3	1.335
C3=O4	1.207
C3-C5	1.513
C5-N6	1.445
N6=C7	1.271
C7-C8	1.495
C8-C9	1.529
C9-N10	1.349
C9=O11	1.217
C7-O12	1.355
O12-C13	1.427
C1-H14	1.083
C1-H15	1.087
C1-H16	1.086
C5-H17	1.092
C5-H18	1.089
C8-H19	1.087
C8-H20	1.087
N10-H21	1.004
N10-H22	1.010
C13-H23	1.084
C13-H24	1.088
C13-H25	1.088

angle	value (degrees)
C1-O2-C3	114.7
O2-C3-O4	123.5
O2-C3-C5	110.8
O4-C3-C5	125.7
C3-C5-N6	110.8
C5-N6-C7	116.5
N6-C7-C8	119.7
N6-C7-O12	120.8
C8-C7-O12	119.4
C7-C8-C9	113.6
C8-C9-N10	115.7
C8-C9-O11	120.6
N10-C9-O11	123.7
C7-O12-C13	119.3

N#Cc1ncncn1:

bond	length (Å)
N1#C2	1.156
C2-C3	1.448
C3:N4	1.331
N4:C5	1.332
C5:N6	1.331
N6:C7	1.331
C7:N8	1.333
N8:C3	1.331
C5-H9	1.081
C7-H10	1.081

angle	value (degrees)
N1-C2-C3	179.9
C2-C3-N4	116.7
C2-C3-N8	116.6
N4-C3-N8	126.7
C3-N4-C5	113.6
N4-C5-N6	125.9
C5-N6-C7	114.4
N6-C7-N8	125.9
C7-N8-C3	113.6